**Proton affinities of C#CCCC(=O)ON=CC1CC1, calculated (gas phase, 298.15 K, machine-learned potential, ±2 kJ/mol)**

| ion formed | atom | proton affinity (kJ/mol) |
| --- | --- | --- |
| C#CCCC(=O)O[NH+]=CC1CC1 | N | 901 |
| C#CCCC(=[OH+])ON=CC1CC1 | O | 878 |
| C#CCCC(=O)[OH+]N=CC1CC1 | O | 770 |